Heats of reaction (computed, gas phase, 298.15 K, ±0.6 kcal/mol)

reaction: reaction enthalpy (kcal/mol) | Gibbs energy of reaction (kcal/mol)
COC(=O)n1cnnc1 + O[N+](=O)[O-] → COC(=O)n1cnnc1[N+](=O)[O-] + O: -14.8 | -13.7
COC(=O)n1cnnc1 + ClCl → COC(=O)n1cnnc1Cl + Cl: -22.4 | -21.9
COC(=O)n1cnnc1 + ClCl → O=C(OCCl)n1cnnc1 + Cl: -26.6 | -26.0
COC(=O)n1cnnc1 + O → CO + O=C(O)n1cnnc1: 5.7 | 4.6
OCCSc1nnsn1 + OO → O=S(CCO)c1nnsn1 + O: -43.8 | -42.1
OCCSc1nnsn1 → O=CCSc1nnsn1 + [H][H]: 20.1 | 11.0
OCCSc1nnsn1 + C → CCSc1nnsn1 + CO: 6.6 | 4.1
OCCSc1nnsn1 → C=CSc1nnsn1 + O: 11.1 | -0.6
O=CC1CCCC(S)N1 + OO → O=C(O)C1CCCC(S)N1 + O: -87.9 | -86.5
O=CC1CCCC(S)N1 + CO → COC(O)C1CCCC(S)N1: -15.2 | -2.2
O=CC1CCCC(S)N1 + ClCl → O=CC1NC(S)CCC1Cl + Cl: -28.5 | -27.8
O=CC1CCCC(S)N1 + NO → ON=CC1CCCC(S)N1 + O: -12.9 | -11.7
C=CC(=C)C(=O)O + C → C=CC=C + CC(=O)O: 1.8 | -0.5
C=CC(=C)C(=O)O + CO → C=CC(=C)C(=O)OC + O: -4.8 | -3.5
C=CC(=C)C(=O)O + Cl → C=CC(CCl)C(=O)O: -10.5 | -0.5
C=CC(=C)C(=O)O + C=CC=C → C=C(C(=O)O)C1CC=CCC1: -38.6 | -24.0